**Proton affinities (calculated, isolated molecules, 298.15 K, ±0.02 eV)**

**CC(=O)COC(c1nnns1)(C(F)(F)F)C1(C=O)CC1(N)O**

| ion formed | atom | proton affinity (eV) |
| --- | --- | --- |
| CC(=O)COC(c1nnns1)(C(F)(F)F)C1(C=O)CC1([NH3+])O | N | 9.666 |
| CC(=O)COC(c1[nH+]nns1)(C(F)(F)F)C1(C=O)CC1(N)O | N | 9.269 |
| CC(=O)COC(c1nnns1)(C(F)(F)F)C1(C=O)CC1(N)[OH2+] | O | 8.933 |
| CC(=O)COC(c1nn[nH+]s1)(C(F)(F)F)C1(C=O)CC1(N)O | N | 8.494 |

**CC(C)c1nc[nH]n1**

| ion formed | atom | proton affinity (eV) |
| --- | --- | --- |
| CC(C)c1n[nH]c[nH+]1 | N | 9.518 |
| CC(C)c1nc[nH][nH+]1 | N | 9.106 |

**C=CC=C(CCO)C(=O)C(N)=O**

| ion formed | atom | proton affinity (eV) |
| --- | --- | --- |
| C=CC=C(CCO)C(=O)C(N)=[OH+] | O | 9.421 |
| C=CC=C(CCO)C(=[OH+])C(N)=O | O | 9.242 |

**CC(=O)NC1CCN(C(=O)O)CC1**

| ion formed | atom | proton affinity (eV) |
| --- | --- | --- |
| CC(=O)NC1CCN(C(O)=[OH+])CC1 | O | 9.309 |
| CC(=[OH+])NC1CCN(C(=O)O)CC1 | O | 9.268 |

**NC(=O)CNC(=O)CC=O**

| ion formed | atom | proton affinity (eV) |
| --- | --- | --- |
| NC(=O)CNC(=[OH+])CC=O | O | 9.559 |
| NC(=[OH+])CNC(=O)CC=O | O | 9.545 |

**CCCC(N)C(=O)NCC**

| ion formed | atom | proton affinity (eV) |
| --- | --- | --- |
| CCCC([NH3+])C(=O)NCC | N | 9.798 |
| CCCC(N)C(=[OH+])NCC | O | 9.757 |

**C=CS(C)(=O)=O**

| ion formed | atom | proton affinity (eV) |
| --- | --- | --- |
| C=CS(C)(=O)=[OH+] | O | 8.375 |

**N#CCC1CSCS1**

| ion formed | atom | proton affinity (eV) |
| --- | --- | --- |
| N#CCC1C[SH+]CS1 | S | 8.429 |
| [NH+]#CCC1CSCS1 | N | 8.323 |
| N#CCC1CSC[SH+]1 | S | 8.303 |

**CN1CC(C(=O)O)CC1=O**

| ion formed | atom | proton affinity (eV) |
| --- | --- | --- |
| CN1CC(C(=O)O)CC1=[OH+] | O | 9.367 |
| CN1CC(C(O)=[OH+])CC1=O | O | 8.300 |